## Conformers, calculated (isolated molecules, atoms numbered as in the SMILES, hydrogens last, ±0.1 kcal/mol)

### O=C(O)C[C@H](O)[C@H](O)OC(F)(F)F

| conformer | shape | ΔE (kcal/mol) |
| --- | --- | --- |
| 1 | O1-C2-O3-H14 1°; O1-C2-C4-C5 -45°; C2-C4-C5-O6 51°; C4-C5-O6-H18 -35°; C4-C5-C7-O8 170°; hydrogen bond O6-H···O1 1.89 Å; hydrogen bond O8-H···O6 2.08 Å | 0.00 |
| 2 | O1-C2-O3-H14 1°; O1-C2-C4-C5 14°; C2-C4-C5-O6 -63°; C4-C5-O6-H18 63°; C4-C5-C7-O8 172°; hydrogen bond O6-H···O1 2.08 Å; hydrogen bond O8-H···O6 2.09 Å | 0.27 |
| 3 | O1-C2-O3-H14 1°; O1-C2-C4-C5 27°; C2-C4-C5-O6 58°; C4-C5-O6-H18 -96°; C4-C5-C7-O8 80°; hydrogen bond O6-H···O8 2.21 Å; hydrogen bond O8-H···O1 1.77 Å | 0.69 |
| 4 | O1-C2-O3-H14 0°; O1-C2-C4-C5 -1°; C2-C4-C5-O6 -173°; C4-C5-O6-H18 -170°; C4-C5-C7-O8 172° | 2.29 |

### O=C(C[C@H]1NCCCO1)c1cnccn1

| conformer | shape | ΔE (kcal/mol) |
| --- | --- | --- |
| 1 | O1-C2-C3-C4 -70°; C2-C3-C4-N5 180°; O1-C2-C10-C11 11°; C3 on C4 equatorial | 0.00 |
| 2 | O1-C2-C3-C4 -97°; C2-C3-C4-N5 -54°; O1-C2-C10-C11 14°; C3 on C4 equatorial | 0.13 |
| 3 | O1-C2-C3-C4 118°; C2-C3-C4-N5 -171°; O1-C2-C10-C11 -17°; C3 on C4 equatorial | 0.18 |
| 4 | O1-C2-C3-C4 -69°; C2-C3-C4-N5 175°; O1-C2-C10-C11 149°; C3 on C4 equatorial | 1.37 |
| 5 | O1-C2-C3-C4 -1°; C2-C3-C4-N5 66°; O1-C2-C10-C11 -175°; C3 on C4 equatorial; hydrogen bond N5-H···O1 2.25 Å | 2.47 |

### CS/C=C/C(=O)OCN

| conformer | shape | ΔE (kcal/mol) |
| --- | --- | --- |
| 1 | C1-S2-C3-C4 -180°; C3-C4-C5-O6 0°; C4-C5-O7-C8 180°; C5-O7-C8-N9 -180°; O7-C8-N9-H17 -61° | 0.00 |
| 2 | C1-S2-C3-C4 -175°; C3-C4-C5-O6 -180°; C4-C5-O7-C8 180°; C5-O7-C8-N9 -179°; O7-C8-N9-H17 61° | 0.95 |
| 3 | C1-S2-C3-C4 178°; C3-C4-C5-O6 0°; C4-C5-O7-C8 179°; C5-O7-C8-N9 -71°; O7-C8-N9-H17 -141° | 1.49 |

### CS/C=C\C(=O)OCN

| conformer | shape | ΔE (kcal/mol) |
| --- | --- | --- |
| 1 | C1-S2-C3-C4 180°; C3-C4-C5-O6 0°; C4-C5-O7-C8 180°; C5-O7-C8-N9 180°; O7-C8-N9-H17 61° | 0.00 |
| 2 | C1-S2-C3-C4 179°; C3-C4-C5-O6 -179°; C4-C5-O7-C8 -179°; C5-O7-C8-N9 -180°; O7-C8-N9-H17 -61° | 1.12 |
| 3 | C1-S2-C3-C4 180°; C3-C4-C5-O6 1°; C4-C5-O7-C8 180°; C5-O7-C8-N9 -178°; O7-C8-N9-H17 116° | 3.49 |

### NC(=O)C(=O)C(=O)C1CC1

| conformer | shape | ΔE (kcal/mol) |
| --- | --- | --- |
| 1 | H11-N1-C2-O3 -170°; N1-C2-C4-O5 -21°; C2-C4-C6-O7 -57°; C4-C6-C8-C9 150° | 0.00 |
| 2 | H11-N1-C2-O3 -179°; N1-C2-C4-O5 -4°; C2-C4-C6-O7 -104°; C4-C6-C8-C9 143° | 0.31 |
| 3 | H11-N1-C2-O3 178°; N1-C2-C4-O5 -167°; C2-C4-C6-O7 -16°; C4-C6-C8-C9 -149°; hydrogen bond N1-H···O7 1.94 Å | 0.65 |

### CN(C)N[C@H](C(=O)O)c1ccccc1

| conformer | shape | ΔE (kcal/mol) |
| --- | --- | --- |
| 1 | C1-N2-N4-C5 145°; N2-N4-C5-C6 -68°; N4-C5-C6-O7 -31°; C5-C6-O8-H23 176°; N4-C5-C9-C10 50° | 0.00 |
| 2 | C1-N2-N4-C5 124°; N2-N4-C5-C6 -56°; N4-C5-C6-O7 -36°; C5-C6-O8-H23 177°; N4-C5-C9-C10 -101° | 0.01 |
| 3 | C1-N2-N4-C5 104°; N2-N4-C5-C6 55°; N4-C5-C6-O7 140°; C5-C6-O8-H23 3°; N4-C5-C9-C10 -61° | 0.33 |
| 4 | C1-N2-N4-C5 138°; N2-N4-C5-C6 179°; N4-C5-C6-O7 -35°; C5-C6-O8-H23 177°; N4-C5-C9-C10 -100° | 0.46 |